Conformers (computed, gas phase, atoms numbered as in the SMILES, hydrogens last, ±0.4 kJ/mol)

C1NC[C@@H]2CCSC[C@@H]2N1:

conformer	shape	ΔE (kJ/mol)
1	differs in other angles	0.0
2	differs in other angles	1.9
3	differs in other angles	7.8
4	differs in other angles	11.9
5	differs in other angles	13.5

C1NC[C@H]2CNCS[C@@H]2S1:

conformer	shape	ΔE (kJ/mol)
1	C5 on C4 equatorial; S8 on C9 equatorial; C3 on C4 equatorial; S10 on C9 equatorial	0.0
2	C5 on C4 equatorial; S8 on C9 equatorial; C3 on C4 equatorial; S10 on C9 equatorial	11.9
3	C5 on C4 equatorial; S8 on C9 equatorial; C3 on C4 equatorial; S10 on C9 equatorial	24.9
4	differs in other angles	31.5

C1NC[C@@H]2CS[C@@H]3COCC[C@H]3[C@@H]2N1:

conformer	shape	ΔE (kJ/mol)
1	differs in other angles	0.0
2	differs in other angles	3.2
3	differs in other angles	19.2
4	differs in other angles	22.7
5	differs in other angles	26.9

C1NC[C@@H]2CS[C@@H]3COCC[C@H]3[C@H]2N1:

conformer	shape	ΔE (kJ/mol)
1	differs in other angles	0.0
2	differs in other angles	11.2
3	differs in other angles	16.7
4	differs in other angles	17.7
5	differs in other angles	26.5

C1NC[C@@H]2CS[C@H]3COCC[C@@H]3[C@@H]2N1:

conformer	shape	ΔE (kJ/mol)
1	C5 on C4 axial; C12 on C13 equatorial; C3 on C4 equatorial; C8 on C7 equatorial; C11 on C12 equatorial; N14 on C13 axial; S6 on C7 equatorial; C13 on C12 equatorial	0.0
2	differs in other angles	26.0

C1NC[C@@H]2CSCO[C@H]2N1:

conformer	shape	ΔE (kJ/mol)
1	C5 on C4 equatorial; O8 on C9 equatorial; C3 on C4 equatorial; N10 on C9 equatorial	0.0
2	C5 on C4 equatorial; O8 on C9 equatorial; C3 on C4 equatorial; N10 on C9 equatorial	2.5
3	differs in other angles	17.7
4	differs in other angles	22.5
5	differs in other angles	26.5